Conformers (computed, isolated molecules, atoms numbered as in the SMILES, hydrogens last, machine-learned potential, ±0.1 kcal/mol)

Cc1cccc(/C=C\[SiH3])c1

| conformer | shape | energy above the lowest (kcal/mol) |
| --- | --- | --- |
| 1 | C5-C6-C7-C8 -146° | 0.00 |
| 2 | C5-C6-C7-C8 145° | 0.00 |

C=C[C@H]1C[C@H](C(C)(C)C)C(=O)O1

| conformer | shape | energy above the lowest (kcal/mol) |
| --- | --- | --- |
| 1 | C1-C2-C3-C4 -114°; C4-C5-C6-C7 170° | 0.00 |
| 2 | C1-C2-C3-C4 121°; C4-C5-C6-C7 -69° | 1.05 |
| 3 | C1-C2-C3-C4 17°; C4-C5-C6-C7 51° | 1.41 |
| 4 | C1-C2-C3-C4 20°; C4-C5-C6-C7 -177° | 2.20 |

C=C[C@](N)(C#N)CCOC

| conformer | shape | energy above the lowest (kcal/mol) |
| --- | --- | --- |
| 1 | C1-C2-C3-N4 -13°; C2-C3-N4-H14 -67°; C2-C3-C7-C8 164°; C3-C7-C8-O9 60°; C7-C8-O9-C10 -178°; hydrogen bond N4-H···O9 2.10 Å | 0.00 |
| 2 | C1-C2-C3-N4 -12°; C2-C3-N4-H14 -59°; C2-C3-C7-C8 72°; C3-C7-C8-O9 -66°; C7-C8-O9-C10 -179° | 2.32 |
| 3 | C1-C2-C3-N4 -9°; C2-C3-N4-H14 -50°; C2-C3-C7-C8 -53°; C3-C7-C8-O9 -61°; C7-C8-O9-C10 -179°; hydrogen bond N4-H···O9 2.10 Å | 2.51 |
| 4 | C1-C2-C3-N4 6°; C2-C3-N4-H14 172°; C2-C3-C7-C8 166°; C3-C7-C8-O9 60°; C7-C8-O9-C10 -179°; hydrogen bond N4-H···O9 2.14 Å | 2.57 |
| 5 | C1-C2-C3-N4 -8°; C2-C3-N4-H14 -63°; C2-C3-C7-C8 -64°; C3-C7-C8-O9 179°; C7-C8-O9-C10 179° | 2.82 |

N#CC[C@H]1C=CCC[C@H]1Oc1ccccc1

| conformer | shape | energy above the lowest (kcal/mol) |
| --- | --- | --- |
| 1 | C2-C3-C4-C5 178°; C8-C9-O10-C11 -71°; C9-O10-C11-C12 166° | 0.00 |
| 2 | C2-C3-C4-C5 -180°; C8-C9-O10-C11 -77°; C9-O10-C11-C12 -62° | 0.16 |
| 3 | C2-C3-C4-C5 64°; C8-C9-O10-C11 -73°; C9-O10-C11-C12 171° | 0.43 |
| 4 | C2-C3-C4-C5 55°; C8-C9-O10-C11 -166°; C9-O10-C11-C12 -172° | 0.48 |
| 5 | C2-C3-C4-C5 59°; C8-C9-O10-C11 -78°; C9-O10-C11-C12 0° | 0.65 |

N#CC[C@H]1C=CCC[C@@H]1Oc1ccccc1

| conformer | shape | energy above the lowest (kcal/mol) |
| --- | --- | --- |
| 1 | C2-C3-C4-C5 -61°; C8-C9-O10-C11 78°; C9-O10-C11-C12 -177° | 0.00 |
| 2 | C2-C3-C4-C5 62°; C8-C9-O10-C11 79°; C9-O10-C11-C12 0° | 0.15 |
| 3 | C2-C3-C4-C5 -65°; C8-C9-O10-C11 81°; C9-O10-C11-C12 -126° | 0.50 |

O=S(=O)([C@H]1CC[C@H]1C(F)F)[C@@]1(Cl)CCCO1

| conformer | shape | energy above the lowest (kcal/mol) |
| --- | --- | --- |
| 1 | O1-S2-C4-C5 -38°; C6-C7-C8-F9 -58°; O1-S2-C11-Cl12 172° | 0.00 |
| 2 | O1-S2-C4-C5 -179°; C6-C7-C8-F9 -66°; O1-S2-C11-Cl12 -55° | 0.48 |
| 3 | O1-S2-C4-C5 -27°; C6-C7-C8-F9 -77°; O1-S2-C11-Cl12 180° | 1.04 |
| 4 | O1-S2-C4-C5 -160°; C6-C7-C8-F9 -77°; O1-S2-C11-Cl12 -51° | 1.05 |
| 5 | O1-S2-C4-C5 47°; C6-C7-C8-F9 -47°; O1-S2-C11-Cl12 172° | 1.10 |